## Computed acidities (isolated molecules, 298.15 K, from a machine-learned potential, ±0.6 kcal/mol)

### CC(=O)Nc1ccc2c(O)c[nH]c2c1

ion formed	atom	deprotonation enthalpy (kcal/mol)
CC(=O)Nc1ccc2c(O)c[n-]c2c1	N	343.6
CC(=O)[N-]c1ccc2c(O)c[nH]c2c1	N	347.9
CC(=O)Nc1ccc2c([O-])c[nH]c2c1	O	348.2
[CH2-]C(=O)Nc1ccc2c(O)c[nH]c2c1	C	367.3

### CSCCC(C)[N+](=O)[O-]

ion formed	atom	deprotonation enthalpy (kcal/mol)
CSCC[C-](C)[N+](=O)[O-]	C	350.3

### CC(C)(C)c1ccc2nc(C#N)[nH]c2c1

ion formed	atom	deprotonation enthalpy (kcal/mol)
CC(C)(C)c1ccc2nc(C#N)[n-]c2c1	N	325.1

### COc1ccc(PCB(O)O)cc1

ion formed	atom	deprotonation enthalpy (kcal/mol)
COc1ccc(PCB([O-])O)cc1	O	351.3

### CC(=O)Nc1cccc(C(=O)OCC=O)c1

ion formed	atom	deprotonation enthalpy (kcal/mol)
CC(=O)[N-]c1cccc(C(=O)OCC=O)c1	N	340.4
CC(=O)Nc1cccc(C(=O)O[CH-]C=O)c1	C	349.8
[CH2-]C(=O)Nc1cccc(C(=O)OCC=O)c1	C	360.7

### Cc1ccc(C2NC2N(C)C)cc1

ion formed	atom	deprotonation enthalpy (kcal/mol)
Cc1ccc(C2[N-]C2N(C)C)cc1	N	374.8

### CC(=O)C(c1nc(N)c(Cl)c(Br)c1NC(=O)CCO)[N+](=O)[O-]

ion formed	atom	deprotonation enthalpy (kcal/mol)
CC(=O)[C-](c1nc(N)c(Cl)c(Br)c1NC(=O)CCO)[N+](=O)[O-]	C	318.4
CC(=O)C(c1nc(N)c(Cl)c(Br)c1[N-]C(=O)CCO)[N+](=O)[O-]	N	325.1
[CH2-]C(=O)C(c1nc(N)c(Cl)c(Br)c1NC(=O)CCO)[N+](=O)[O-]	C	334.5
CC(=O)C(c1nc([NH-])c(Cl)c(Br)c1NC(=O)CCO)[N+](=O)[O-]	N	338.3
CC(=O)C(c1nc(N)c(Cl)c(Br)c1NC(=O)[CH-]CO)[N+](=O)[O-]	C	348.7

### CC(=O)Oc1cccc(NCCN)c1

ion formed	atom	deprotonation enthalpy (kcal/mol)
CC(=O)Oc1cccc([N-]CCN)c1	N	356.8
[CH2-]C(=O)Oc1cccc(NCCN)c1	C	364.1
CC(=O)Oc1cccc(NCC[NH-])c1	N	380.2